Enthalpies of isomers of C9H14ClF2NS2, calculated (isolated molecules, 298.15 K, from a machine-learned potential, ±0.2 kcal/mol):

isomer	relative enthalpy (kcal/mol)
FC(F)[C@]1(Cl)C[C@@H]2CSCC[C@H]2SCN1	0.0
FC(F)[C@]1(Cl)C[C@@H]2CSCC[C@@H]2SCN1	2.0
FC(F)[C@]1(Cl)C[C@H]2CSCC[C@H]2SCN1	3.4
FC(F)[C@]1(Cl)C[C@H]2CSCC[C@@H]2SCN1	3.5